Enthalpies of isomers (computed, isolated molecules, 298.15 K, ±0.02 eV)

C13H16O2:

isomer: ΔH relative to the lowest isomer listed (eV)
- O=C(O)C[C@H]1CC[C@@H]1Cc1ccccc1: 0.000
- COC(=O)[C@H]1CC[C@@H]1c1ccc(C)cc1: 0.409
- COC(=O)[C@H]1CC[C@@H]1Cc1ccccc1: 0.445
- COc1ccc([C@H]2CC[C@@H]2[C@H]2CO2)cc1: 2.384

C8H10O:

- C#CC1CCC(=O)CC1: 0.000
- C=C/C=C/C(=O)CC=C: 0.156
- C#CC/C=C/C(=O)CC: 0.716
- CC#C[C@H]1C=C(OC)C1: 1.842

C11H23NO:

- CC(C)(C)CNC(=O)CC(C)(C)C: 0.000
- CC(C)CN(C)C(=O)CC(C)(C)C: 0.456
- CN(C)[C@H]1CCC[C@@H](C(C)(C)C)O1: 1.190
- CC(C)N1CCO[C@H](C(C)(C)C)C1: 1.348
- CC[C@H]1CC[C@H](CO)C[C@@H](NC)C1: 1.365
- CC[C@H]1CNC[C@]1(OC)C(C)(C)C: 1.695